Molecules relaxed and distorted, calculated positions (Å). Atoms in the order of the SMILES, hydrogens last

# CC(C)(C)c1cccc(-c2ccc(Cl)cc2)c1

0.61 eV higher:
atom  x (Å)  y (Å)  z (Å)
C1    3.05   -2.41  0.80
C2    2.41   -1.15  0.21
C3    2.71   -1.01  -1.22
C4    2.98   0.03   1.00
C5    0.88   -1.14  0.43
C6    0.23   -2.24  0.97
C7    -1.19  -2.24  1.04
C8    -1.95  -1.14  0.67
C9    -1.29  -0.02  0.18
C10   -2.04  1.20   -0.27
C11   -3.26  1.03   -0.90
C12   -4.00  2.18   -1.38
C13   -3.48  3.42   -1.11
Cl14  -4.35  4.84   -1.65
C15   -2.26  3.58   -0.43
C16   -1.57  2.45   -0.03
C17   0.13   -0.07  0.06
H18   4.14   -2.34  0.65
H19   2.86   -2.55  1.84
H20   2.72   -3.27  0.22
H21   2.30   -1.85  -1.81
H22   2.32   -0.08  -1.67
H23   3.81   -0.96  -1.37
H24   4.05   0.10   0.89
H25   2.55   1.02   0.62
H26   2.75   -0.01  2.04
H27   0.72   -3.18  1.28
H28   -1.68  -3.16  1.46
H29   -2.99  -1.12  0.75
H30   -3.65  0.06   -1.17
H31   -4.91  2.03   -1.93
H32   -1.90  4.55   -0.23
H33   -0.62  2.57   0.53
H34   0.61   0.80   -0.40

Relaxed:
atom  x (Å)  y (Å)  z (Å)
C1    3.05   -2.39  0.77
C2    2.39   -1.13  0.24
C3    2.72   -0.99  -1.25
C4    2.97   0.07   1.00
C5    0.87   -1.16  0.42
C6    0.19   -2.26  0.93
C7    -1.19  -2.26  1.05
C8    -1.93  -1.15  0.66
C9    -1.28  -0.03  0.15
C10   -2.04  1.16   -0.28
C11   -3.26  1.03   -0.96
C12   -3.97  2.15   -1.37
C13   -3.47  3.42   -1.10
Cl14  -4.35  4.81   -1.61
C15   -2.27  3.58   -0.42
C16   -1.56  2.45   -0.02
C17   0.11   -0.05  0.03
H18   4.13   -2.31  0.65
H19   2.85   -2.54  1.83
H20   2.72   -3.28  0.23
H21   2.31   -1.84  -1.81
H22   2.30   -0.08  -1.67
H23   3.80   -0.98  -1.39
H24   4.05   0.10   0.87
H25   2.57   1.02   0.62
H26   2.74   0.01   2.06
H27   0.74   -3.14  1.25
H28   -1.70  -3.12  1.46
H29   -3.01  -1.14  0.78
H30   -3.64  0.05   -1.19
H31   -4.90  2.04   -1.90
H32   -1.90  4.57   -0.21
H33   -0.64  2.57   0.53
H34   0.60   0.81   -0.40

# CCCBCC(C)=O

0.37 eV higher:
atom  x (Å)  y (Å)  z (Å)
C1    -0.10  0.02   2.73
C2    -1.37  -0.09  1.93
C3    -1.08  0.09   0.37
B4    -0.28  -1.10  -0.23
C5    0.42   -1.04  -1.61
C6    0.43   0.29   -2.28
C7    1.60   1.23   -1.96
O8    -0.50  0.73   -2.90
H9    0.60   -0.82  2.49
H10   0.42   0.95   2.60
H11   -0.31  -0.05  3.82
H12   -2.06  0.75   2.21
H13   -1.90  -0.99  2.06
H14   -1.98  0.09   -0.17
H15   -0.58  1.04   0.18
H16   -0.30  -2.16  0.26
H17   1.42   -1.41  -1.56
H18   -0.06  -1.72  -2.29
H19   1.40   2.20   -2.34
H20   2.47   0.82   -2.48
H21   1.81   1.24   -0.92

Relaxed:
atom  x (Å)  y (Å)  z (Å)
C1    -0.10  0.00   2.74
C2    -1.37  -0.05  1.90
C3    -1.06  0.07   0.41
B4    -0.29  -1.12  -0.24
C5    0.43   -1.04  -1.63
C6    0.41   0.33   -2.25
C7    1.59   1.22   -1.97
O8    -0.53  0.72   -2.91
H9    0.57   -0.81  2.47
H10   0.43   0.94   2.58
H11   -0.32  -0.08  3.80
H12   -2.05  0.75   2.21
H13   -1.89  -0.99  2.08
H14   -1.99  0.10   -0.18
H15   -0.58  1.04   0.19
H16   -0.30  -2.19  0.30
H17   1.45   -1.42  -1.52
H18   -0.09  -1.74  -2.29
H19   1.40   2.23   -2.32
H20   2.48   0.82   -2.47
H21   1.81   1.23   -0.90

# COc1ccc(CC(OC)(OC)C(F)(F)F)cc1

Relaxed:
atom  x (Å)  y (Å)  z (Å)
C1    -2.41  -4.59  1.42
O2    -2.69  -3.56  0.49
C3    -1.70  -2.67  0.24
C4    -2.00  -1.66  -0.68
C5    -1.05  -0.71  -1.00
C6    0.22   -0.73  -0.42
C7    1.25   0.31   -0.76
C8    1.05   1.70   -0.15
O9    2.16   2.52   -0.32
C10   2.55   2.74   -1.67
O11   -0.10  2.22   -0.74
C12   -0.50  3.52   -0.32
C13   0.91   1.62   1.40
F14   -0.28  1.15   1.75
F15   1.06   2.81   1.97
F16   1.85   0.81   1.91
C17   0.51   -1.75  0.48
C18   -0.43  -2.72  0.81
H19   -2.17  -4.18  2.40
H20   -3.32  -5.18  1.49
H21   -1.59  -5.22  1.07
H22   -2.98  -1.65  -1.12
H23   -1.30  0.08   -1.70
H24   2.24   -0.04  -0.46
H25   1.27   0.46   -1.84
H26   3.05   1.86   -2.08
H27   1.70   3.00   -2.29
H28   3.25   3.57   -1.65
H29   -1.20  3.87   -1.07
H30   0.35   4.20   -0.27
H31   -1.00  3.49   0.65
H32   1.49   -1.79  0.94
H33   -0.17  -3.49  1.52

0.85 eV higher:
atom  x (Å)  y (Å)  z (Å)
C1    -2.41  -4.59  1.42
O2    -2.69  -3.56  0.49
C3    -1.70  -2.67  0.24
C4    -2.00  -1.66  -0.68
C5    -1.05  -0.71  -1.00
C6    0.22   -0.73  -0.42
C7    1.25   0.31   -0.76
C8    1.05   1.70   -0.15
O9    2.16   2.52   -0.32
C10   2.55   2.74   -1.67
O11   -0.10  2.22   -0.74
C12   -0.50  3.52   -0.32
C13   0.91   1.62   1.40
F14   -0.52  1.06   1.82
F15   1.06   2.81   1.97
F16   1.85   0.81   1.91
C17   0.51   -1.75  0.48
C18   -0.43  -2.72  0.81
H19   -2.17  -4.18  2.40
H20   -3.32  -5.18  1.49
H21   -1.59  -5.22  1.07
H22   -2.98  -1.65  -1.12
H23   -1.30  0.08   -1.70
H24   2.24   -0.04  -0.46
H25   1.27   0.46   -1.84
H26   3.05   1.86   -2.08
H27   1.70   3.00   -2.29
H28   3.25   3.57   -1.65
H29   -1.20  3.87   -1.07
H30   0.35   4.20   -0.27
H31   -1.00  3.49   0.65
H32   1.49   -1.79  0.94
H33   -0.17  -3.49  1.52

# [SiH3]c1cccc(/C=C/c2ccc(Cl)cc2)c1

Relaxed:
atom  x (Å)  y (Å)  z (Å)
Si1   3.70   1.31   3.50
C2    3.14   0.61   1.87
C3    4.05   0.06   0.96
C4    3.60   -0.50  -0.23
C5    2.26   -0.51  -0.55
C6    1.32   0.04   0.34
C7    -0.12  0.07   0.06
C8    -0.73  -0.44  -1.02
C9    -2.17  -0.41  -1.29
C10   -2.64  -1.00  -2.47
C11   -4.00  -1.02  -2.78
C12   -4.90  -0.43  -1.91
Cl13  -6.59  -0.44  -2.29
C14   -4.46  0.17   -0.74
C15   -3.11  0.18   -0.43
C16   1.78   0.60   1.53
H17   3.81   0.24   4.52
H18   5.03   1.94   3.35
H19   2.72   2.31   3.97
H20   5.11   0.06   1.19
H21   4.32   -0.92  -0.93
H22   1.93   -0.94  -1.48
H23   -0.72  0.56   0.83
H24   -0.14  -0.92  -1.78
H25   -1.94  -1.46  -3.15
H26   -4.35  -1.48  -3.69
H27   -5.18  0.63   -0.07
H28   -2.79  0.65   0.48
H29   1.06   1.03   2.21

2.03 eV higher:
atom  x (Å)  y (Å)  z (Å)
Si1   3.75   1.30   3.50
C2    3.11   0.58   1.87
C3    3.99   0.12   1.01
C4    3.61   -0.46  -0.21
C5    2.26   -0.46  -0.57
C6    1.36   0.02   0.34
C7    -0.18  0.11   0.06
C8    -0.70  -0.45  -1.01
C9    -2.14  -0.37  -1.34
C10   -2.69  -1.04  -2.48
C11   -3.94  -0.99  -2.79
C12   -4.90  -0.43  -1.91
Cl13  -6.60  -0.43  -2.27
C14   -4.50  0.18   -0.71
C15   -3.13  0.34   -0.38
C16   1.73   0.62   1.53
H17   3.88   0.29   4.52
H18   5.02   1.96   3.32
H19   2.71   2.37   3.97
H20   5.17   0.00   1.11
H21   4.27   -0.96  -0.90
H22   1.91   -0.97  -1.48
H23   -0.74  0.55   0.81
H24   -0.11  -0.96  -1.75
H25   -1.94  -1.44  -3.11
H26   -4.38  -1.44  -3.67
H27   -5.18  0.60   -0.08
H28   -2.77  0.66   0.51
H29   1.03   0.94   2.29

# CC#C[C@@H](N)C(=O)NCc1ccc(C)cc1

2.85 eV higher:
atom  x (Å)  y (Å)  z (Å)
C1    2.95   4.06   1.38
C2    1.62   3.66   0.90
C3    0.52   3.36   0.53
C4    -0.81  2.98   0.05
N5    -1.51  4.12   -0.52
C6    -0.79  1.77   -0.91
O7    -1.77  1.55   -1.61
N8    0.31   1.00   -0.90
C9    0.41   -0.22  -1.68
C10   0.02   -1.45  -0.90
C11   -1.32  -1.66  -0.55
C12   -1.68  -2.78  0.18
C13   -0.73  -3.72  0.59
C14   -1.14  -4.95  1.34
C15   0.37   -3.29  0.15
C16   0.97   -2.38  -0.49
H17   3.16   5.09   1.10
H18   3.00   3.98   2.47
H19   3.72   3.42   0.95
H20   -1.39  2.63   0.91
H21   -2.32  3.75   -1.01
H22   -0.92  4.55   -1.22
H23   1.06   1.27   -0.27
H24   1.44   -0.32  -2.03
H25   -0.24  -0.09  -2.54
H26   -2.06  -0.94  -0.86
H27   -2.72  -2.93  0.45
H28   -2.02  -4.76  1.96
H29   -0.34  -5.30  1.99
H30   -1.39  -5.76  0.66
H31   1.36   -4.22  0.54
H32   2.01   -2.23  -0.76

Relaxed:
atom  x (Å)  y (Å)  z (Å)
C1    2.95   4.06   1.38
C2    1.62   3.66   0.90
C3    0.52   3.36   0.53
C4    -0.81  2.98   0.05
N5    -1.51  4.12   -0.52
C6    -0.79  1.77   -0.91
O7    -1.77  1.55   -1.61
N8    0.31   1.00   -0.90
C9    0.41   -0.22  -1.68
C10   0.02   -1.45  -0.90
C11   -1.32  -1.66  -0.55
C12   -1.68  -2.78  0.18
C13   -0.73  -3.72  0.59
C14   -1.14  -4.95  1.34
C15   0.60   -3.50  0.24
C16   0.97   -2.38  -0.49
H17   3.16   5.09   1.10
H18   3.00   3.98   2.47
H19   3.72   3.42   0.95
H20   -1.39  2.63   0.91
H21   -2.32  3.75   -1.01
H22   -0.92  4.55   -1.22
H23   1.06   1.27   -0.27
H24   1.44   -0.32  -2.03
H25   -0.24  -0.09  -2.54
H26   -2.06  -0.94  -0.86
H27   -2.72  -2.93  0.45
H28   -2.02  -4.76  1.96
H29   -0.34  -5.30  1.99
H30   -1.39  -5.76  0.66
H31   1.36   -4.22  0.54
H32   2.01   -2.23  -0.76